Computed isomers (gas phase, 298.15 K, ±0.7 kcal/mol):

C11H17N3S

isomer: relative enthalpy (kcal/mol)
- C1CCC(CNc2nc3c([nH]2)SCC3)C1: 0.0
- NC[C@@H]1CCC[C@H](/C=C/c2cnsn2)C1: 1.2
- CCN1c2nnsc2C[C@@H]2CCCC[C@H]21: 4.9
- c1n[nH]cc1S[C@@H]1CC[C@@H]2CNCC[C@H]21: 7.7
- c1nncc(CCC[C@@H]2CCCCS2)n1: 14.9

C13H20N6O5

- O=C(Nc1cnc(C(=O)O)c(NO)n1)N[C@@H]1CCCC[C@H](NO)C1: 0.0
- O=C(Nc1cnc(C(=O)O)c(NO)n1)N[C@@H]1CCCC[C@@H](NO)C1: 2.9

C9H15BrN2O3

- O=CN1CC[C@@H]2CCC[C@](Br)(NO)O[C@@H]21: 0.0
- CO[C@@H]1C[C@@H](C)[C@H](O)NCO[C@]1(Br)C#N: 5.9
- NC[C@@H]1CC[C@@H](C(=O)C[N+](=O)[O-])C[C@@H]1Br: 29.3